## Conformers of CC#C[SiH2]OCCC#N, computed (isolated molecules, atoms numbered as in the SMILES, hydrogens last, ±0.4 kJ/mol)

conformer,shape,ΔE (kJ/mol)
1,C3-Si4-O5-C6 -51°; Si4-O5-C6-C7 104°; O5-C6-C7-C8 178°,0.0
2,C3-Si4-O5-C6 -56°; Si4-O5-C6-C7 176°; O5-C6-C7-C8 180°,0.4
3,C3-Si4-O5-C6 -57°; Si4-O5-C6-C7 -173°; O5-C6-C7-C8 65°,2.5
4,C3-Si4-O5-C6 56°; Si4-O5-C6-C7 175°; O5-C6-C7-C8 -66°,2.5